## Calculated conformers of CC(C)(C)[C@@H](COC(F)(F)F)N=O (isolated molecules, atoms numbered as in the SMILES, hydrogens last, ±0.4 kJ/mol)

{"conformer": "1", "shape": "C1-C2-C5-C6 71°; C2-C5-C6-O7 -169°; C5-C6-O7-C8 -177°; C6-O7-C8-F9 61°; C2-C5-N12-O13 115°", "relative_energy_kj_per_mol": 0.0}
{"conformer": "2", "shape": "C1-C2-C5-C6 -51°; C2-C5-C6-O7 -172°; C5-C6-O7-C8 102°; C6-O7-C8-F9 -56°; C2-C5-N12-O13 118°", "relative_energy_kj_per_mol": 2.7}
{"conformer": "3", "shape": "C1-C2-C5-C6 -178°; C2-C5-C6-O7 -166°; C5-C6-O7-C8 -175°; C6-O7-C8-F9 60°; C2-C5-N12-O13 -110°", "relative_energy_kj_per_mol": 2.9}
{"conformer": "4", "shape": "C1-C2-C5-C6 -70°; C2-C5-C6-O7 -88°; C5-C6-O7-C8 180°; C6-O7-C8-F9 180°; C2-C5-N12-O13 -116°", "relative_energy_kj_per_mol": 5.4}